Bond dissociation enthalpy by substituent, computed (isolated molecules, 298.15 K, machine-learned potential, ±0.5 kcal/mol)

substituent: molecule | product | bond dissociation enthalpy (kcal/mol)
- mercapto: Sc1ccncc1Br | Sc1ccn[c]c1Br + [H] | 108.0
- tert-butyl: CC(C)(C)c1ccncc1Br | CC(C)(C)c1ccn[c]c1Br + [H] | 108.3
- benzyl: Brc1cnccc1Cc1ccccc1 | Brc1[c]nccc1Cc1ccccc1 + [H] | 108.4
- methyl: Cc1ccncc1Br | Cc1ccn[c]c1Br + [H] | 108.4
- H: Brc1cccnc1 | Brc1[c]nccc1 + [H] | 108.5
- hydroxymethyl: OCc1ccncc1Br | OCc1ccn[c]c1Br + [H] | 108.5
- methylsulfonyl: CS(=O)(=O)c1ccncc1Br | CS(=O)(=O)c1ccn[c]c1Br + [H] | 108.8
- nitro: O=[N+]([O-])c1ccncc1Br | O=[N+]([O-])c1ccn[c]c1Br + [H] | 109.0